# Heats of reaction (calculated, isolated molecules, 298.15 K, ±3 kJ/mol)

reaction	reaction enthalpy (kJ/mol)
CC(=O)Oc1ccc(C(F)(F)F)nc1 + O -> CC(=O)O + Oc1ccc(C(F)(F)F)nc1	-13.2
CC(=O)Oc1ccc(C(N)=O)cn1 + ClCl -> CC(=O)Oc1ccc(C(N)=O)c(Cl)n1 + Cl	-117.0
CC(=O)Oc1ccc(C(N)=O)cn1 + C -> CC + NC(=O)c1ccc(OC=O)nc1	44.3
CC(=O)Oc1ccc(C2CC2)cn1 + ClCl -> CC(=O)Oc1ccc(C2CC2Cl)cn1 + Cl	-113.8
CC(=O)Oc1ccc(C2CC2)cn1 + ClCl -> O=C(CCl)Oc1ccc(C2CC2)cn1 + Cl	-95.6
CC(=O)Oc1ccc(C=O)nc1 + ClCl -> O=Cc1ccc(OC(=O)CCl)cn1 + Cl	-92.2
CC(=O)Oc1ccc(C=O)nc1 + C -> CC + O=COc1ccc(C=O)nc1	44.6
CC(=O)Oc1ccc(CN)cn1 + ClCl -> NCc1ccc(OC(=O)CCl)nc1 + Cl	-95.5
CC(=O)Oc1ccc(CN)cn1 + C -> CC + NCc1ccc(OC=O)nc1	43.3
CC(=O)Oc1ccc(CN)nc1 + ClCl -> CC(=O)Oc1ccc(C(N)Cl)nc1 + Cl	-135.2
CC(=O)Oc1ccc(CN)nc1 + O[N+](=O)[O-] -> CC(=O)Oc1cnc(CN)c([N+](=O)[O-])c1 + O	-108.0
CC(=O)Oc1ccc(Cc2ccccc2)nc1 + C -> CC + O=COc1ccc(Cc2ccccc2)nc1	44.8
CC(=O)Oc1ccc(Cc2ccccc2)nc1 + ClCl -> O=C(CCl)Oc1ccc(Cc2ccccc2)nc1 + Cl	-93.8